Reaction energies (computed, gas phase, 298.15 K, ±0.03 eV)

{"reaction": "O=C1C=CC(=O)C(CCO)=C1 + methane (C) → CC1=CC(=O)C=CC1=O + ethanol (CCO)", "type": "exchange of groups with methane", "heat_of_reaction_ev": 0.120, "delta_g_ev": 0.005}
{"reaction": "O=C1C=CC(=O)C(CCO)=C1 + methanol (CO) → COC1(O)C=CC(=O)C(CCO)=C1", "type": "addition of methanol to the carbonyl group", "heat_of_reaction_ev": -0.141, "delta_g_ev": 0.399}
{"reaction": "C=CC(SC#N)S(C)(=O)=O + water (O) → CC(O)C(SC#N)S(C)(=O)=O", "type": "addition of water to the C=C bond", "heat_of_reaction_ev": -0.503, "delta_g_ev": 0.009}
{"reaction": "C=CC(SC#N)S(C)(=O)=O + chlorine (ClCl) → C=CC(Cl)(SC#N)S(C)(=O)=O + hydrogen chloride (Cl)", "type": "chlorination of a saturated carbon", "heat_of_reaction_ev": -1.007, "delta_g_ev": -0.993}